Calculated heats of reaction (gas phase, 298.15 K, ±0.03 eV):

reaction	type	heat of reaction (eV)	ΔG (eV)
NCC(Cl)NS(=O)(=O)CO + hydrogen chloride, Cl -> NCCNS(=O)(=O)CO + chlorine, ClCl	reverse of the chlorination of a saturated carbon	1.299	1.315